# Calculated bonds broken and formed (gas phase, 298.15 K, bond dissociation enthalpies in kJ/mol, ±2 kJ/mol)

NCc1cccnc1F + Cl (hydrogen chloride) → Fc1ncccc1CCl + N (ammonia); broken C-N in NCc1cccnc1F 308, Cl-H in Cl (hydrogen chloride) 431; formed C-Cl in Fc1ncccc1CCl 295, N-H in N (ammonia) 449; ΔH 739 - 744 = -5 kJ/mol

NCc1cccnc1O + Br (hydrogen bromide) → Oc1ncccc1Br + CN (methylamine); broken C-C in NCc1cccnc1O 412, Br-H in Br (hydrogen bromide) 365; formed C-Br in Oc1ncccc1Br 342, C-H in CN (methylamine) 388; ΔH 777 - 730 = 47 kJ/mol

NCc1cccnc1S + BrBr (bromine) → Sc1ncccc1Br + NCBr; broken C-C in NCc1cccnc1S 406, Br-Br in BrBr (bromine) 192; formed C-Br in Sc1ncccc1Br 343, C-Br in NCBr 285; ΔH 598 - 628 = -30 kJ/mol

Nc1cccnc1Br + ClCl (chlorine) → Clc1cccnc1Br + NCl; broken C-N in Nc1cccnc1Br 449, Cl-Cl in ClCl (chlorine) 242; formed C-Cl in Clc1cccnc1Br 400, N-Cl in NCl 256; ΔH 691 - 656 = 35 kJ/mol

O=Cc1cccnc1O + N (ammonia) → NC(=O)c1cccnc1O + [H][H] (hydrogen); broken C-H in O=Cc1cccnc1O 390, N-H in N (ammonia) 449; formed C-N in NC(=O)c1cccnc1O 424, H-H in [H][H] (hydrogen) 435; ΔH 839 - 859 = -20 kJ/mol

Oc1cccnc1O + ClCl (chlorine) → Oc1cc(Cl)cnc1O + Cl (hydrogen chloride); broken C-H in Oc1cccnc1O 478, Cl-Cl in ClCl (chlorine) 242; formed C-Cl in Oc1cc(Cl)cnc1O 405, H-Cl in Cl (hydrogen chloride) 431; ΔH 720 - 836 = -116 kJ/mol